Distorted molecules: calculated positions (Å) and forces (eV/Å, ±0.009); atoms in the order of the SMILES, hydrogens last

Cc1ccc(CC(=O)OO)cc1

Energy above the relaxed shape: 0.328 eV

22
positions, forces
C 0.750 -1.146 3.406 0.297 0.286 0.440
C 0.336 -0.530 2.115 -1.740 -2.013 0.143
C 1.092 0.394 1.498 0.595 2.602 -2.051
C 0.668 1.001 0.279 1.382 0.596 -0.006
C -0.496 0.579 -0.351 0.331 0.573 0.176
C -0.913 1.181 -1.647 -1.337 0.289 -0.956
C -0.103 0.665 -2.781 2.559 0.336 -0.097
O 1.058 0.990 -3.005 -1.019 -0.187 0.002
O -0.698 -0.278 -3.495 -1.232 -0.205 0.162
O 0.129 -0.780 -4.530 0.348 -0.043 -0.169
C -1.279 -0.387 0.250 1.247 -0.781 2.006
C -0.856 -0.964 1.477 -0.253 0.672 -0.738
H 0.485 -2.185 3.477 -0.107 -0.514 -0.162
H 1.828 -1.060 3.549 -0.099 0.022 0.044
H 0.255 -0.662 4.244 0.023 0.177 0.108
H 2.001 0.801 1.924 0.030 -0.296 0.194
H 1.316 1.817 -0.206 -1.090 -1.419 0.814
H -1.963 0.973 -1.900 0.210 -0.109 0.410
H -0.828 2.266 -1.676 0.266 0.014 0.194
H 0.954 -0.288 -4.336 0.121 0.068 -0.017
H -2.174 -0.722 -0.195 -0.874 -0.305 -0.488
H -1.494 -1.730 1.924 0.345 0.238 -0.007

N#CC[C@H](N)[C@H]1CO1

Energy above the relaxed shape: 1.100 eV

16
positions, forces
N -2.565 2.030 -1.628 -2.675 2.111 -0.331
C -1.653 1.375 -1.506 3.260 -2.805 0.460
C -0.528 0.408 -1.313 -1.427 0.249 0.652
C -0.534 -0.109 0.186 -1.963 1.698 -1.901
N -0.321 0.989 1.058 4.509 -3.086 1.590
C 0.488 -1.077 0.271 3.346 -5.523 0.284
C 1.879 -0.791 0.730 0.700 -3.948 -2.521
O 0.995 -1.460 1.608 -0.564 1.185 -0.062
H -0.722 -0.442 -1.978 0.252 0.265 0.044
H 0.390 0.927 -1.567 0.241 -0.206 0.111
H -1.484 -0.624 0.336 -0.359 0.039 -0.011
H -0.192 0.650 2.025 -0.039 0.244 -0.809
H -1.031 1.569 1.053 -4.313 3.613 -0.090
H 0.339 -2.105 -0.297 0.175 2.521 0.750
H 2.726 -1.532 0.310 -1.818 2.098 0.973
H 2.078 0.224 0.828 0.676 1.544 0.862